Bond dissociation enthalpies, calculated (gas phase, 298.15 K, ±2 kJ/mol)

**O=C1CC(Cl)CCN1**

bond: radicals formed, bond dissociation enthalpy (kJ/mol)
- N-H: O=C1CC(Cl)CC[N]1 + hydrogen atom ([H]), 453
- C-H: O=C1CC(Cl)[CH]CN1 + hydrogen atom ([H]), 416
- C-H: O=C1C[C](Cl)CCN1 + hydrogen atom ([H]), 404
- C-H: O=C1[CH]C(Cl)CCN1 + hydrogen atom ([H]), 395
- C-H: O=C1CC(Cl)C[CH]N1 + hydrogen atom ([H]), 382
- C-Cl: O=C1C[CH]CCN1 + chlorine atom ([Cl]), 354

**O=C1CC(Cl)CCN1CO**

- O-H: [O]CN1CCC(Cl)CC1=O + hydrogen atom ([H]), 448
- C-H: O=C1CC(Cl)[CH]CN1CO + hydrogen atom ([H]), 414
- C-H: O=C1C[C](Cl)CCN1CO + hydrogen atom ([H]), 404
- C-N: O=C1CC(Cl)CC[N]1 + [CH2]O, 401
- C-H: O=C1[CH]C(Cl)CCN1CO + hydrogen atom ([H]), 394
- C-O: [CH2]N1CCC(Cl)CC1=O + hydroxyl radical ([OH]), 389
- C-H: O=C1CC(Cl)CCN1[CH]O + hydrogen atom ([H]), 389
- C-H: O=C1CC(Cl)C[CH]N1CO + hydrogen atom ([H]), 384
- C-Cl: O=C1C[CH]CCN1CO + chlorine atom ([Cl]), 354